Calculated bonds broken and formed (isolated molecules, 298.15 K, bond dissociation enthalpies in kJ/mol, ±2 kJ/mol)

C=COCCF + Cl -> FCCCl + C=CO
Broken: C-O in C=COCCF 272.3, Cl-H in Cl 431.1
Formed: C-Cl in FCCCl 352.2, O-H in C=CO 357.9
ΔH = 703.4 - 710.1 = -6.7 kJ/mol

CCCOP(=O)(O)O + ClCl -> CC(Cl)COP(=O)(O)O + Cl
Broken: C-H in CCCOP(=O)(O)O 418.2, Cl-Cl in ClCl 242.0
Formed: C-Cl in CC(Cl)COP(=O)(O)O 357.9, H-Cl in Cl 431.1
ΔH = 660.2 - 789.0 = -128.8 kJ/mol

CC#CCc1ccccc1 + F -> CC#CCc1ccc(F)cc1 + [H][H]
Broken: C-H in CC#CCc1ccccc1 472.3, F-H in F 570.3
Formed: C-F in CC#CCc1ccc(F)cc1 529.7, H-H in [H][H] 435.4
ΔH = 1042.6 - 965.1 = 77.5 kJ/mol

CC(=O)NC1CCC(C)C1 + CCl -> C + CC(=O)NC1CC(C)CC1Cl
Broken: H-C in CC(=O)NC1CCC(C)C1 403.6, C-Cl in CCl 349.7
Formed: H-C in C 438.0, C-Cl in CC(=O)NC1CC(C)CC1Cl 351.5
ΔH = 753.3 - 789.5 = -36.2 kJ/mol